Reaction energies, calculated (gas phase, 298.15 K, from a machine-learned potential, ±2 kJ/mol):

reaction: reaction enthalpy (kJ/mol)
- C=CCCSC(C)=O + hydrogen peroxide (OO) ⇌ C=CCCS(=O)C(C)=O + water (O): -173.3
- CC#CCC(=O)SCN + hydrogen ([H][H]) ⇌ CC=CCC(=O)SCN: -169.9
- CC(=O)NCSC(C)=O + chlorine (ClCl) ⇌ CC(=O)NC(Cl)SC(C)=O + hydrogen chloride (Cl): -105.4
- CC(=O)SCB(O)O + methane (C) ⇌ ethane (CC) + O=CSCB(O)O: 53.1
- CC(=O)SCBr + hydrogen peroxide (OO) ⇌ CC(=O)S(=O)CBr + water (O): -171.5